**Proton affinities (calculated, gas phase, 298.15 K, ±2 kJ/mol)**

**CC1CCCC(CO)C1**

| ion formed | atom | proton affinity (kJ/mol) |
| --- | --- | --- |
| CC1CCCC(C[OH2+])C1 | O | 801 |

**CC1CCCC(S(C)(=O)=O)C1**

| ion formed | atom | proton affinity (kJ/mol) |
| --- | --- | --- |
| CC1CCCC(S(C)(=O)=[OH+])C1 | O | 835 |

**CCC1CCCC(C(=O)O)C1**

| ion formed | atom | proton affinity (kJ/mol) |
| --- | --- | --- |
| CCC1CCCC(C(O)=[OH+])C1 | O | 827 |

**CCC1CCCC(C(=O)OC)C1**

| ion formed | atom | proton affinity (kJ/mol) |
| --- | --- | --- |
| CCC1CCCC(C(=[OH+])OC)C1 | O | 852 |

**CCC1CCCC(C(N)=O)C1**

| ion formed | atom | proton affinity (kJ/mol) |
| --- | --- | --- |
| CCC1CCCC(C(N)=[OH+])C1 | O | 899 |

**CCC1CCCC(CN)C1**

| ion formed | atom | proton affinity (kJ/mol) |
| --- | --- | --- |
| CCC1CCCC(C[NH3+])C1 | N | 933 |

**CCC1CCCC(CO)C1**

| ion formed | atom | proton affinity (kJ/mol) |
| --- | --- | --- |
| CCC1CCCC(C[OH2+])C1 | O | 804 |

**CCC1CCCC(N)C1**

| ion formed | atom | proton affinity (kJ/mol) |
| --- | --- | --- |
| CCC1CCCC([NH3+])C1 | N | 938 |

**CCC1CCCC(NC(C)=O)C1**

| ion formed | atom | proton affinity (kJ/mol) |
| --- | --- | --- |
| CCC1CCCC(NC(C)=[OH+])C1 | O | 916 |

**CCC1CCCC(OC)C1**

| ion formed | atom | proton affinity (kJ/mol) |
| --- | --- | --- |
| CCC1CCCC([OH+]C)C1 | O | 842 |